# Bond strengths, computed (gas phase, 298.15 K, machine-learned potential, ±0.5 kcal/mol)

## CS(=O)(=O)c1nccc(CO)n1

| bond | radicals formed | bond dissociation enthalpy (kcal/mol) |
| --- | --- | --- |
| C-S | [CH3] (methyl radical) + O=[S](=O)c1nccc(CO)n1 | 74.6 |
| C-S | C[S](=O)=O + OCc1ccn[c]n1 | 73.9 |
| C-C | CS(=O)(=O)c1n[c]ccn1 + [CH2]O | 98.7 |
| C-O | [CH2]c1ccnc(S(C)(=O)=O)n1 + [OH] (hydroxyl radical) | 84.8 |
| C-H | [CH2]S(=O)(=O)c1nccc(CO)n1 + [H] (hydrogen atom) | 105.1 |
| C-H | CS(=O)(=O)c1n[c]cc(CO)n1 + [H] (hydrogen atom) | 108.7 |
| C-H | CS(=O)(=O)c1nc[c]c(CO)n1 + [H] (hydrogen atom) | 115.1 |
| C-H | CS(=O)(=O)c1nccc([CH]O)n1 + [H] (hydrogen atom) | 77.8 |
| O-H | CS(=O)(=O)c1nccc(C[O])n1 + [H] (hydrogen atom) | 106.2 |

## CS(=O)(=O)c1nccc([SiH3])n1

| bond | radicals formed | bond dissociation enthalpy (kcal/mol) |
| --- | --- | --- |
| C-S | [CH3] (methyl radical) + O=[S](=O)c1nccc([SiH3])n1 | 74.0 |
| C-S | C[S](=O)=O + [SiH3]c1ccn[c]n1 | 73.4 |
| C-Si | CS(=O)(=O)c1n[c]ccn1 + [SiH3] | 91.8 |
| C-H | [CH2]S(=O)(=O)c1nccc([SiH3])n1 + [H] (hydrogen atom) | 105.0 |
| C-H | CS(=O)(=O)c1n[c]cc([SiH3])n1 + [H] (hydrogen atom) | 107.2 |
| C-H | CS(=O)(=O)c1nc[c]c([SiH3])n1 + [H] (hydrogen atom) | 114.1 |
| Si-H | CS(=O)(=O)c1nccc([SiH2])n1 + [H] (hydrogen atom) | 90.4 |

## CS(=O)(=O)c1ncccn1

| bond | radicals formed | bond dissociation enthalpy (kcal/mol) |
| --- | --- | --- |
| C-S | [CH3] (methyl radical) + O=[S](=O)c1ncccn1 | 74.1 |
| C-S | C[S](=O)=O + [c]1ncccn1 | 73.5 |
| C-H | [CH2]S(=O)(=O)c1ncccn1 + [H] (hydrogen atom) | 105.0 |
| C-H | CS(=O)(=O)c1n[c]ccn1 + [H] (hydrogen atom) | 107.9 |
| C-H | CS(=O)(=O)c1nc[c]cn1 + [H] (hydrogen atom) | 115.0 |

## CS(=O)c1ccncn1

| bond | radicals formed | bond dissociation enthalpy (kcal/mol) |
| --- | --- | --- |
| C-S | [CH3] (methyl radical) + O=[S]c1ccncn1 | 52.9 |
| C-S | C[S]=O + [c]1ccncn1 | 60.7 |
| C-H | [CH2]S(=O)c1ccncn1 + [H] (hydrogen atom) | 102.3 |
| C-H | CS(=O)c1[c]cncn1 + [H] (hydrogen atom) | 117.3 |
| C-H | CS(=O)c1c[c]ncn1 + [H] (hydrogen atom) | 107.1 |
| C-H | CS(=O)c1ccn[c]n1 + [H] (hydrogen atom) | 109.5 |

## CS(=O)c1nccc(-c2cccs2)n1

| bond | radicals formed | bond dissociation enthalpy (kcal/mol) |
| --- | --- | --- |
| C-S | [CH3] (methyl radical) + O=[S]c1nccc(-c2cccs2)n1 | 51.6 |
| C-S | C[S]=O + [c]1nccc(-c2cccs2)n1 | 59.1 |
| C-C | CS(=O)c1n[c]ccn1 + [c]1cccs1 | 121.9 |
| C-H | [CH2]S(=O)c1nccc(-c2cccs2)n1 + [H] (hydrogen atom) | 101.8 |
| C-H | CS(=O)c1n[c]cc(-c2cccs2)n1 + [H] (hydrogen atom) | 107.8 |
| C-H | CS(=O)c1nc[c]c(-c2cccs2)n1 + [H] (hydrogen atom) | 114.4 |
| C-H | CS(=O)c1nccc(-c2[c]ccs2)n1 + [H] (hydrogen atom) | 115.1 |
| C-H | CS(=O)c1nccc(-c2c[c]cs2)n1 + [H] (hydrogen atom) | 115.9 |
| C-H | CS(=O)c1nccc(-c2cc[c]s2)n1 + [H] (hydrogen atom) | 117.7 |

## CS(=O)c1ncccn1

| bond | radicals formed | bond dissociation enthalpy (kcal/mol) |
| --- | --- | --- |
| C-S | [CH3] (methyl radical) + O=[S]c1ncccn1 | 51.3 |
| C-S | C[S]=O + [c]1ncccn1 | 58.4 |
| C-H | [CH2]S(=O)c1ncccn1 + [H] (hydrogen atom) | 101.8 |
| C-H | CS(=O)c1n[c]ccn1 + [H] (hydrogen atom) | 107.3 |
| C-H | CS(=O)c1nc[c]cn1 + [H] (hydrogen atom) | 114.9 |

## CSc1ccnc(-c2ccc(Cl)cc2)n1

| bond | radicals formed | bond dissociation enthalpy (kcal/mol) |
| --- | --- | --- |
| C-S | [CH3] (methyl radical) + [S]c1ccnc(-c2ccc(Cl)cc2)n1 | 77.4 |
| C-S | C[S] + Clc1ccc(-c2n[c]ccn2)cc1 | 84.9 |
| C-C | CSc1ccn[c]n1 + Clc1cc[c]cc1 | 118.5 |
| C-Cl | CSc1ccnc(-c2cc[c]cc2)n1 + [Cl] (chlorine atom) | 97.3 |
| C-H | [CH2]Sc1ccnc(-c2ccc(Cl)cc2)n1 + [H] (hydrogen atom) | 95.3 |
| C-H | CSc1[c]cnc(-c2ccc(Cl)cc2)n1 + [H] (hydrogen atom) | 115.2 |
| C-H | CSc1c[c]nc(-c2ccc(Cl)cc2)n1 + [H] (hydrogen atom) | 107.0 |
| C-H | CSc1ccnc(-c2[c]cc(Cl)cc2)n1 + [H] (hydrogen atom) | 113.8 |
| C-H | CSc1ccnc(-c2c[c]c(Cl)cc2)n1 + [H] (hydrogen atom) | 114.4 |

## CSc1ccnc(C#N)n1

| bond | radicals formed | bond dissociation enthalpy (kcal/mol) |
| --- | --- | --- |
| C-S | [CH3] (methyl radical) + N#Cc1nccc([S])n1 | 79.2 |
| C-S | C[S] + N#Cc1n[c]ccn1 | 86.9 |
| C-C | CSc1ccn[c]n1 + [C]#N | 125.0 |
| C-H | [CH2]Sc1ccnc(C#N)n1 + [H] (hydrogen atom) | 95.8 |
| C-H | CSc1[c]cnc(C#N)n1 + [H] (hydrogen atom) | 115.3 |
| C-H | CSc1c[c]nc(C#N)n1 + [H] (hydrogen atom) | 108.6 |